Binding of pairs of molecules (calculated, gas phase, best geometry found, against the relaxed molecules far apart, machine-learned potential, ±0.4 kJ/mol)

| pair | binding energy (kJ/mol) | closest contact |
| --- | --- | --- |
| N=CC(F)F with C=C | 13 | H···H 2.59 Å |
| C=C(C)[C@@H](C)Cl with N#Cc1ccccc1 | 19 | H···H 2.56 Å |
| c1ccncc1 with FC(F)F | 20 | N···H 2.30 Å |
| COC with O=c1cccc[nH]1 | 36 | O···H 1.87 Å |
| C[C@@H](Cl)[S@@](C)=O with c1cnc[nH]1 | 39 | O···H 1.98 Å |
| c1cc[nH+]cc1 with O=CC=O | 72 | H···O 2.04 Å |